Conformers (computed, isolated molecules, atoms numbered as in the SMILES, hydrogens last, ±0.4 kJ/mol)

C=CC[C@]1(SC)O[C@@H](S)CC[C@@H]1CCc1ccccc1

| conformer | shape | relative energy (kJ/mol) |
| --- | --- | --- |
| 1 | C1-C2-C3-C4 -132°; C2-C3-C4-S5 64°; C3-C4-S5-C6 -177°; O7-C8-S9-H30 68°; C11-C12-C13-C14 72°; C3 on C4 axial; S5 on C4 equatorial; S9 on C8 equatorial; C13 on C12 equatorial | 0.0 |
| 2 | C1-C2-C3-C4 -127°; C2-C3-C4-S5 -54°; C3-C4-S5-C6 -168°; O7-C8-S9-H30 73°; C11-C12-C13-C14 96°; C3 on C4 axial; S5 on C4 equatorial; S9 on C8 equatorial; C13 on C12 equatorial | 6.0 |
| 3 | C1-C2-C3-C4 -129°; C2-C3-C4-S5 66°; C3-C4-S5-C6 -176°; O7-C8-S9-H30 179°; C11-C12-C13-C14 73°; C3 on C4 axial; S5 on C4 equatorial; S9 on C8 equatorial; C13 on C12 equatorial | 6.5 |
| 4 | C1-C2-C3-C4 -126°; C2-C3-C4-S5 -42°; C3-C4-S5-C6 -168°; O7-C8-S9-H30 70°; C11-C12-C13-C14 167°; C3 on C4 axial; S5 on C4 equatorial; S9 on C8 equatorial; C13 on C12 equatorial | 8.4 |
| 5 | C1-C2-C3-C4 -7°; C2-C3-C4-S5 74°; C3-C4-S5-C6 -177°; O7-C8-S9-H30 -67°; C11-C12-C13-C14 71°; C3 on C4 axial; S5 on C4 equatorial; S9 on C8 equatorial; C13 on C12 equatorial | 10.3 |

C=CC[C@H]1[C@H](OC(=O)c2ccc(C(=O)OC)cc2)CNC[C@H]1C=C

| conformer | shape | relative energy (kJ/mol) |
| --- | --- | --- |
| 1 | C1-C2-C3-C4 -128°; C2-C3-C4-C5 68°; C4-C5-O6-C7 143°; C5-O6-C7-O8 2°; O6-C7-C9-C10 -176°; C3 on C4 equatorial; O6 on C5 equatorial; C23 on C22 axial | 0.0 |
| 2 | C1-C2-C3-C4 -14°; C2-C3-C4-C5 167°; C4-C5-O6-C7 156°; C5-O6-C7-O8 0°; O6-C7-C9-C10 -180°; C3 on C4 equatorial; O6 on C5 equatorial; C23 on C22 axial | 0.3 |
| 3 | C1-C2-C3-C4 -123°; C2-C3-C4-C5 61°; C4-C5-O6-C7 156°; C5-O6-C7-O8 1°; O6-C7-C9-C10 2°; C3 on C4 axial; O6 on C5 axial; C23 on C22 equatorial | 0.5 |
| 4 | C1-C2-C3-C4 3°; C2-C3-C4-C5 96°; C4-C5-O6-C7 157°; C5-O6-C7-O8 2°; O6-C7-C9-C10 4°; C3 on C4 equatorial; O6 on C5 equatorial; C23 on C22 axial | 6.4 |
| 5 | C1-C2-C3-C4 -116°; C2-C3-C4-C5 140°; C4-C5-O6-C7 156°; C5-O6-C7-O8 0°; O6-C7-C9-C10 180°; C3 on C4 axial; O6 on C5 axial; C23 on C22 equatorial | 7.7 |